Conformers of S[C@H]1CC[C@@H]1Oc1ccccc1, calculated (isolated molecules, atoms numbered as in the SMILES, hydrogens last, ±0.1 kcal/mol)

| conformer | shape | relative energy (kcal/mol) |
| --- | --- | --- |
| 1 | H13-S1-C2-C3 178°; C4-C5-O6-C7 77°; C5-O6-C7-C8 -2° | 0.00 |
| 2 | H13-S1-C2-C3 82°; C4-C5-O6-C7 78°; C5-O6-C7-C8 177° | 0.81 |
| 3 | H13-S1-C2-C3 -48°; C4-C5-O6-C7 -172°; C5-O6-C7-C8 179° | 1.36 |
| 4 | H13-S1-C2-C3 -179°; C4-C5-O6-C7 -169°; C5-O6-C7-C8 -53° | 1.41 |
| 5 | H13-S1-C2-C3 -169°; C4-C5-O6-C7 -172°; C5-O6-C7-C8 -2° | 1.58 |